Calculated geometry (isolated molecules, Å, at the energy minimum)

CNc1cccc(Cc2ccccc2)c1, C14H15N

Rotational constants (GHz): 0.975, 0.378, 0.315

30
CNc1cccc(Cc2ccccc2)c1 C14H15N
H 0.45 -3.17 0.11
C -1.64 1.05 -1.84
H 4.08 1.99 -0.02
C 0.56 0.53 -1.01
C 0.04 -2.95 2.20
N 2.29 2.24 -1.03
H -0.57 -2.51 4.21
C -1.74 -0.97 1.43
C -0.75 0.14 -1.30
H 3.40 0.50 -0.66
C -0.69 -2.27 3.17
H -2.22 -1.40 -1.29
H 1.23 -0.18 -0.56
C 0.99 1.84 -1.27
H 0.40 3.76 -2.02
H -1.92 3.08 -2.51
C 0.07 2.75 -1.81
C -1.18 -1.28 -1.00
H -2.43 -0.18 1.13
C -1.01 -1.64 0.45
C -0.12 -2.63 0.86
H 2.70 1.22 0.79
H -0.59 -1.97 -1.61
H 2.39 3.23 -0.90
C 3.15 1.44 -0.18
C -1.22 2.36 -2.09
H -2.66 0.75 -2.06
H 0.74 -3.72 2.50
C -1.59 -1.28 2.78
H -2.16 -0.74 3.52

CC(C)N1CC[C@@H]2COC[C@@H]21, C9H17NO

Rotational constants (GHz): 1.990, 0.861, 0.668

28
CC(C)N1CC[C@@H]2COC[C@@H]21 C9H17NO
H -0.74 1.39 3.35
C -0.52 -0.23 1.92
H 2.30 1.02 -2.52
H 0.39 2.56 1.34
H -1.11 -2.07 -0.82
O -1.54 1.82 1.48
H 1.34 0.46 0.96
C 0.70 -1.16 -2.61
H 0.53 -2.20 -2.37
H -0.21 -0.76 -3.08
H -1.58 -2.15 1.81
N -0.05 -0.28 -0.45
H 1.51 -1.11 -3.34
H 0.16 -0.70 2.64
H 0.62 1.56 -2.33
C 1.46 1.08 -1.83
H -0.48 2.29 -0.19
C -1.36 -1.28 1.20
H 0.30 -2.26 0.23
H -2.31 -0.83 0.88
C -1.31 0.91 2.55
C -0.53 -1.59 -0.03
C 0.26 0.46 0.78
C -0.29 1.89 0.80
H -2.28 0.60 2.93
H 1.76 1.70 -0.99
H 1.93 -0.79 -0.90
C 1.06 -0.33 -1.39

CC(C)N1CC[C@@H]2COC[C@H]21, C9H17NO

Rotational constants (GHz): 1.920, 0.852, 0.622

28
CC(C)N1CC[C@@H]2COC[C@H]21 C9H17NO
N 0.56 0.19 0.12
C 1.08 1.03 -0.95
H -2.79 -2.08 1.90
H -0.73 -0.80 2.01
C -0.82 -0.23 -0.00
C 0.29 -2.17 0.73
H 2.92 2.04 -1.45
H -1.80 1.26 1.21
H 2.15 -0.99 0.91
H -2.46 1.19 -0.44
H -2.59 -2.34 0.15
H 1.04 0.48 -1.91
C 2.54 1.38 -0.67
H -0.76 2.09 -1.40
H 2.61 1.90 0.29
H 0.71 2.96 -1.82
C 0.26 2.30 -1.08
H -1.01 -0.69 -0.99
C 1.30 -1.10 0.23
H 0.23 2.83 -0.13
H 1.70 -1.39 -0.75
C -0.91 -1.30 1.06
C -2.37 -1.66 0.98
H 0.04 -2.87 -0.07
H 0.67 -2.74 1.57
C -2.03 0.60 0.37
O -3.01 -0.39 0.75
H 3.17 0.50 -0.63

COP(=O)(OC)OCCCCC(F)(F)F, C7H14F3O4P

Rotational constants (GHz): 1.055, 0.256, 0.248

29
COP(=O)(OC)OCCCCC(F)(F)F C7H14F3O4P
H -1.59 -0.10 0.25
C -0.42 1.26 1.45
H 3.74 -1.72 -1.01
H -0.90 -4.75 0.51
C 0.26 2.01 0.31
C -0.59 2.26 -0.94
F -1.60 4.16 0.05
H -0.16 -3.47 1.52
H -1.27 1.83 1.83
F -2.40 3.46 -1.83
F -2.78 2.36 -0.02
O -0.16 -0.87 -1.74
C -0.14 -3.97 0.55
C 2.82 -1.17 -0.85
H -0.01 2.82 -1.67
H -0.88 1.32 -1.41
H 0.84 -4.39 0.36
H -1.41 -0.58 1.94
C -1.84 3.06 -0.68
O -0.48 -3.04 -0.49
O 1.80 -2.16 -0.65
H 1.14 1.44 -0.02
O 0.23 -0.97 0.79
H 0.63 2.96 0.68
H 2.59 -0.57 -1.73
P 0.30 -1.68 -0.62
H 2.90 -0.54 0.03
H 0.29 1.17 2.28
C -0.90 -0.12 1.10

C=C[C@@H](S/C=C\c1ccncc1)C(C)(C)C, C14H19NS

Rotational constants (GHz): 1.050, 0.214, 0.190

35
C=C[C@@H](S/C=C\c1ccncc1)C(C)(C)C C14H19NS
C 1.62 -0.37 0.08
H -1.50 3.29 -2.38
H -2.52 -0.50 -0.60
C -2.58 0.15 -1.47
C 2.65 -3.45 1.94
H 2.17 3.51 -1.75
N 1.17 -4.21 3.67
H -3.63 0.37 -1.66
C 2.25 -4.36 2.90
H 0.15 -1.24 2.47
H -3.06 2.51 -2.66
H 3.34 -1.49 0.34
C 0.46 -3.09 3.47
H -1.59 1.85 -3.38
H 2.83 -5.26 3.06
C 0.57 2.36 -1.01
C 2.32 -1.35 0.69
H 1.76 1.98 -2.71
H 0.39 3.02 -0.17
H 3.54 -3.63 1.35
H -3.43 2.38 -0.18
C 1.55 2.63 -1.87
C -1.81 1.45 -1.25
C -0.30 1.15 -1.11
C 0.77 -2.12 2.53
H -1.87 3.14 0.13
H 2.12 0.22 -0.68
H -2.19 -0.40 -2.32
H 0.00 0.55 -1.97
H -0.41 -2.97 4.11
C 1.90 -2.29 1.72
C -2.00 2.33 -2.49
C -2.37 2.18 -0.03
S -0.03 0.09 0.37
H -2.27 1.59 0.88

CN(c1cccnn1)[C@@H]1SCCC[C@@H]2CC[C@]21NN, C13H21N5S

Rotational constants (GHz): 0.586, 0.292, 0.257

40
CN(c1cccnn1)[C@@H]1SCCC[C@@H]2CC[C@]21NN C13H21N5S
H -3.10 2.12 -1.96
S 0.79 -0.67 -1.93
C -4.07 -1.01 -1.19
C 2.43 -1.86 0.92
H 3.42 -2.16 1.28
C 1.04 0.39 0.71
C -3.08 1.11 -1.57
H -4.89 -1.71 -1.25
H -1.12 0.34 3.06
H -1.68 3.19 -0.72
H 2.09 -3.69 -0.15
N -2.97 -1.48 -0.62
H 2.92 -2.45 -1.09
N -0.88 0.68 2.14
H -0.05 -2.28 -0.35
H 3.84 0.88 1.99
H 2.98 -0.06 -0.12
H 2.17 2.28 0.77
C 0.80 -2.24 -1.03
N 0.10 -0.24 1.62
H 2.52 0.10 2.90
H -5.08 0.63 -2.15
C 1.74 1.56 1.47
H -0.80 2.88 -2.23
H 1.72 -2.14 1.70
C -1.93 0.57 -0.96
H -0.39 -0.97 1.12
C 2.41 -0.36 0.77
N -0.78 1.30 -0.80
C 2.12 -2.61 -0.37
H 0.08 3.18 -0.71
C 2.80 0.55 1.95
C -4.17 0.29 -1.68
H 1.22 1.43 -1.12
C 0.54 0.68 -0.71
H -1.72 0.64 1.58
C -0.80 2.71 -1.15
H 1.13 2.07 2.21
N -1.91 -0.69 -0.49
H 0.58 -2.96 -1.83